Tautomeric equilibria, computed (gas phase, 298.15 K, ±0.4 to 1 kcal/mol):

tautomer A                            tautomer B                                ΔH (A to B) (kcal/mol)  ΔG (A to B) (kcal/mol)
O=CCC=NCC=O                           O=CC=CNC=CO                               -1.7                    -0.5
O=CCC=NCC=O                           O=CCN=CC=CO                               -4.3                    -3.0
O=CCC=NCC=O                           OC=CC=NC=CO                               -0.8                    1.1
O=CCC=NCC=O                           O=CC=CNCC=O                               -7.6                    -6.9
NC(=O)c1ccc(N)s1                      N=C1C=CC(=C(N)O)S1                        23.7                    23.8
NC(=O)c1ccc(N)s1                      N=C1C=CC(C(=N)O)S1                        20.4                    21.0
NC(=O)c1ccc(N)s1                      N=C1CC=C(C(N)=O)S1                        10.4                    9.8
NC(=O)c1ccc(N)s1                      N=C(O)c1ccc(N)s1                          11.6                    11.8
O=C(O)CCc1ccc(F)cc1                   OC(O)=CCc1ccc(F)cc1                       26.0                    25.3
C#CCCC(=O)N(C)CC(=O)O                 C#CCC=C(O)N(C)C=C(O)O                     46.0                    46.3
C#CCCC(=O)N(C)CC(=O)O                 C#CCC=C(O)N(C)CC(=O)O                     24.4                    25.3
C#CCCC(=O)N(C)CC(=O)O                 C#CCCC(=O)N(C)C=C(O)O                     20.0                    20.4
COC1CC([N+](=O)[O-])C(=O)O1           COC1CC(=[N+]([O-])O)C(=O)O1               4.9                     5.7
COC1CC([N+](=O)[O-])C(=O)O1           COC1CC([N+](=O)[O-])=C(O)O1               10.1                    10.8
CC(=O)Oc1cccc(CCC(=O)O)c1             C=C(O)Oc1cccc(CC=C(O)O)c1                 52.7                    52.0
CC(=O)Oc1cccc(CCC(=O)O)c1             C=C(O)Oc1cccc(CCC(=O)O)c1                 26.7                    26.5
CC(=O)Oc1cccc(CCC(=O)O)c1             CC(=O)Oc1cccc(CC=C(O)O)c1                 26.9                    26.0
O=C(CBr)CC1CC1                        OC(=CBr)CC1CC1                            6.9                     7.0
O=C(CBr)CC1CC1                        OC(=CC1CC1)CBr                            7.4                     7.5
O=C(CNOCC(=O)c1cnc2cccnc2c1)Nc1nnsn1  O=C(CON=CC(O)=NC1=NNSN1)c1cnc2cccnc2c1    33.3                    33.2
O=C(CNOCC(=O)c1cnc2cccnc2c1)Nc1nnsn1  O=C(C=NOCC(=O)c1cnc2cccnc2c1)NC1=NSNN1    25.3                    24.4
O=C(CNOCC(=O)c1cnc2cccnc2c1)Nc1nnsn1  O=C(CNOC=C(O)c1cnc2cccnc2c1)N=c1nns[nH]1  28.3                    28.3
O=C(CNOCC(=O)c1cnc2cccnc2c1)Nc1nnsn1  O=C(CNOCC(=O)c1cnc2cccnc2c1)N=c1nns[nH]1  23.2                    22.6
CC(C)C1CC(=O)N(C=O)C1                 CC(C)C1C=C(O)N(C=O)C1                     20.5                    21.0
CC(=O)Nc1ccc(Br)[nH]1                 C=C(O)N=C1CCC(Br)=N1                      26.8                    27.5
CC(=O)Nc1ccc(Br)[nH]1                 C=C(O)Nc1ccc(Br)[nH]1                     26.2                    26.5
CC(=O)Nc1ccc(Br)[nH]1                 CC(O)=Nc1ccc(Br)[nH]1                     10.6                    11.3
CC(=O)Nc1ccc(Br)[nH]1                 CC(O)=NC1=NC(Br)=CC1                      12.5                    13.3
N#CCC=CCC(=O)O                        N#CCC=CC=C(O)O                            19.2                    19.0